## Enthalpies of isomers (computed, isolated molecules, 298.15 K)

### C14H14O (±1 kJ/mol)

isomer: ΔH relative to the lowest isomer listed (kJ/mol)
- C#C/C=C\[C@@H](Cc1ccccc1)OC=C: 0.0
- C#C/C=C/[C@@H](Cc1ccccc1)OC=C: 4.1

### C9H15NO (±0.9 kJ/mol)

- CN(/C=C/[C@@H]1CO1)CC1CC1: 0.0
- CN(/C=C\[C@@H]1CO1)CC1CC1: 18.0

### C7H12BrNO2 (±0.9 kJ/mol)

- CC(C)(C)/C=N/OC(=O)CBr: 0.0
- CC(C)(C)/C=N\OC(=O)CBr: 12.1

### C11H13N3O2 (±3 kJ/mol)

- N#CC[C@@H](N)C(=O)NCOc1ccccc1: 0.0
- CO[C@@H](N)C(=O)NCc1ccc(C#N)cc1: 12.1
- CN(C)N[C@@H](C(=O)O)c1ccc(C#N)cc1: 91.7
- N#CCC[C@@H](CN)c1ccc([N+](=O)[O-])cc1: 263.0
- CN(C)[C@@H](C#N)Cc1ccc([N+](=O)[O-])cc1: 315.1
- CN(C)C[C@@H](C#N)c1ccc([N+](=O)[O-])cc1: 322.4

### C13H15ClO2 (±3 kJ/mol)

- O=C(Cc1ccc(Cl)cc1)C[C@@H](O)C1CC1: 0.0
- C=C(CO/C=C\CCl)c1ccc(OC)cc1: 101.9
- C=C[C@@H](CCl)O/C=C\c1ccc(OC)cc1: 103.2

### C13H23NO (±1 kJ/mol)

- C1CC[C@@H]2C[C@H]3CNCC[C@@H]3OC[C@H]2C1: 0.0
- C1CC[C@@H]2C[C@@H]3CNCC[C@@H]3OC[C@H]2C1: 0.5
- C1CC[C@@H]2C[C@@H]3CNCC[C@H]3OC[C@H]2C1: 13.2
- C1CC[C@H]2CO[C@@H]3CCNC[C@@H]3C[C@H]2C1: 24.9

### C5H9N3O4 (±0.9 kJ/mol)

- O=[N+]([O-])[C@@H]1CCC[C@@H]([N+](=O)[O-])N1: 0.0
- O=[N+]([O-])[C@@H]1CCC[C@H]([N+](=O)[O-])N1: 19.2

### C11H10ClNO3 (±3 kJ/mol)

- NC(=O)CC(=O)C(=O)Cc1ccc(Cl)cc1: 0.0
- NC(=O)[C@@H](O)/C=C\C(=O)c1ccc(Cl)cc1: 18.3
- CC(=O)/C=N/OC(=O)Cc1ccc(Cl)cc1: 177.8
- O=C[C@@H](/C=C/c1ccc([N+](=O)[O-])cc1)CCl: 357.8
- C=CO[C@@H](Cl)/C=C/c1ccc([N+](=O)[O-])cc1: 418.9
- C=CO[C@@H](/C=C\Cl)c1ccc([N+](=O)[O-])cc1: 435.0